# Electron affinities of radicals (calculated, gas phase, 298.15 K, ±3 kJ/mol)

{"radical": "[O]N1C=CNC=C1", "anion": "[O-]N1C=CNC=C1", "electron_affinity_kj_per_mol": 55}
{"radical": "Cc1cccc(C(=O)[CH]c2ccccc2)c1", "anion": "Cc1cccc(C(=O)[CH-]c2ccccc2)c1", "electron_affinity_kj_per_mol": 219}
{"radical": "CC(C)(C)c1cccc2c1[N]C(C(F)(F)F)=C2", "anion": "CC(C)(C)c1cccc2cc(C(F)(F)F)[n-]c12", "electron_affinity_kj_per_mol": 297}